**Computed torsional energies (gas phase, the rest relaxed at each angle, atoms numbered as in the SMILES, hydrogens last, ±0.4 kJ/mol)**

COc1ccc([C@@H]2C(=O)N[C@@H]2Br)cc1:

C5-C6-C7-C8 angle (degrees)	relative energy (kJ/mol)
-150	1
-120	8
-90	21
-60	18
-30	5
0	1
30	1
60	9
90	23
120	20
150	5
180	0

C[Si](C)(C)CO:

C1-Si2-C5-O6 angle (degrees)	relative energy (kJ/mol)
-150	4
-120	9
-90	4
-60	0
-30	4
0	9
30	4
60	0
90	4
120	9
150	4
180	0

CSC(=O)CF:

S2-C3-C5-F6 angle (degrees)	relative energy (kJ/mol)
-150	10
-120	13
-90	14
-60	12
-30	4
0	0
30	4
60	12
90	14
120	13
150	10
180	9

C/C=C/NC(C)=O:

C2-C3-N4-C5 angle (degrees)	relative energy (kJ/mol)
-150	4
-120	15
-90	24
-60	19
-30	11
0	8
30	11
60	19
90	24
120	15
150	4
180	0

COc1ccc(C2CCCCC2)cc1:

C1-O2-C3-C4 angle (degrees)	relative energy (kJ/mol)
-150	5
-120	11
-90	12
-60	11
-30	4
0	0
30	4
60	11
90	12
120	11
150	5
180	1